Electron affinities of radicals, calculated (gas phase, 298.15 K, machine-learned potential, ±0.6 kcal/mol):

radical                anion                   electron affinity (kcal/mol)
c1cc([N]CC2CCC2)cnn1   c1cc([N-]CC2CCC2)cnn1   59.5
c1cc([N]CC2CCCC2)ncn1  c1cc([N-]CC2CCCC2)ncn1  61.0